Weakest bonds, computed (gas phase, 298.15 K, from a machine-learned potential, ±2 kJ/mol)

molecule	weakest bond	bond dissociation enthalpy (kJ/mol)
CC(C)COC(=O)CO[N+](=O)[O-]	N-O	177